Calculated conformers (isolated molecules, atoms numbered as in the SMILES, hydrogens last, machine-learned potential, ±0.4 kJ/mol)

CC(=O)N[C@@H](N)Cc1ccc(C)cc1:

conformer: shape | relative energy (kJ/mol)
- 1: C1-C2-N4-C5 171°; C2-N4-C5-N6 67°; N4-C5-N6-H20 -59°; N4-C5-C7-C8 54°; C5-C7-C8-C9 -109° | 0.0
- 2: C1-C2-N4-C5 176°; C2-N4-C5-N6 160°; N4-C5-N6-H20 167°; N4-C5-C7-C8 176°; C5-C7-C8-C9 -76° | 1.5
- 3: C1-C2-N4-C5 -172°; C2-N4-C5-N6 -62°; N4-C5-N6-H20 -58°; N4-C5-C7-C8 52°; C5-C7-C8-C9 79° | 2.6
- 4: C1-C2-N4-C5 172°; C2-N4-C5-N6 160°; N4-C5-N6-H20 -55°; N4-C5-C7-C8 -62°; C5-C7-C8-C9 89° | 3.8
- 5: C1-C2-N4-C5 169°; C2-N4-C5-N6 168°; N4-C5-N6-H20 177°; N4-C5-C7-C8 -46°; C5-C7-C8-C9 98° | 7.8

NCc1coc(CN)n1:

- 1: H10-N1-C2-C3 -59°; N1-C2-C3-C4 121°; O5-C6-C7-N8 -175°; C6-C7-N8-H17 60° | 0.0
- 2: H10-N1-C2-C3 171°; N1-C2-C3-C4 121°; O5-C6-C7-N8 -179°; C6-C7-N8-H17 -56° | 3.3
- 3: H10-N1-C2-C3 55°; N1-C2-C3-C4 118°; O5-C6-C7-N8 -70°; C6-C7-N8-H17 59° | 4.4
- 4: H10-N1-C2-C3 170°; N1-C2-C3-C4 -12°; O5-C6-C7-N8 155°; C6-C7-N8-H17 158° | 7.0

C[Si](C)(C/C=N/O)O/N=C/c1nnc(Oc2ccc(S)c(S)c2)s1:

- 1: C1-Si2-C4-C5 -57°; Si2-C4-C5-N6 100°; C5-N6-O7-H34 -176°; C1-Si2-O8-N9 62°; Si2-O8-N9-C10 -177° | 0.0
- 2: C1-Si2-C4-C5 57°; Si2-C4-C5-N6 99°; C5-N6-O7-H34 -178°; C1-Si2-O8-N9 177°; Si2-O8-N9-C10 179° | 3.2
- 3: C1-Si2-C4-C5 53°; Si2-C4-C5-N6 101°; C5-N6-O7-H34 -178°; C1-Si2-O8-N9 60°; Si2-O8-N9-C10 -178° | 3.7
- 4: C1-Si2-C4-C5 -57°; Si2-C4-C5-N6 106°; C5-N6-O7-H34 -178°; C1-Si2-O8-N9 -61°; Si2-O8-N9-C10 179° | 4.7
- 5: C1-Si2-C4-C5 61°; Si2-C4-C5-N6 -7°; C5-N6-O7-H34 -179°; C1-Si2-O8-N9 -173°; Si2-O8-N9-C10 179° | 7.4

C[Si](C)(C/C=N/O)O/N=C\c1nnc(Oc2ccc(S)c(S)c2)s1:

- 1: C1-Si2-C4-C5 -176°; Si2-C4-C5-N6 -99°; C5-N6-O7-H34 -174°; C1-Si2-O8-N9 -55°; Si2-O8-N9-C10 -177° | 0.0
- 2: C1-Si2-C4-C5 -169°; Si2-C4-C5-N6 105°; C5-N6-O7-H34 178°; C1-Si2-O8-N9 60°; Si2-O8-N9-C10 138° | 4.2
- 3: C1-Si2-C4-C5 72°; Si2-C4-C5-N6 -100°; C5-N6-O7-H34 178°; C1-Si2-O8-N9 60°; Si2-O8-N9-C10 177° | 8.9
- 4: C1-Si2-C4-C5 -72°; Si2-C4-C5-N6 100°; C5-N6-O7-H34 -178°; C1-Si2-O8-N9 -61°; Si2-O8-N9-C10 -177° | 9.1
- 5: C1-Si2-C4-C5 -73°; Si2-C4-C5-N6 98°; C5-N6-O7-H34 -178°; C1-Si2-O8-N9 179°; Si2-O8-N9-C10 178° | 12.5

C#C[C@@H]1C(=O)OC[C@@H]1c1ccc(C(F)(F)F)cc1:

- 1: C7-C8-C9-C10 147°; C11-C12-C13-F14 -38° | 0.0
- 2: C7-C8-C9-C10 -170°; C11-C12-C13-F14 151° | 3.2

C#C[C@@H]1C(=O)OC[C@H]1c1ccc(C(F)(F)F)cc1:

- 1: C7-C8-C9-C10 57°; C11-C12-C13-F14 152° | 0.0
- 2: C7-C8-C9-C10 35°; C11-C12-C13-F14 89° | 1.2